Conformers, calculated (gas phase, atoms numbered as in the SMILES, hydrogens last, machine-learned potential, ±0.1 kcal/mol):

**C1C[C@@H]2COCS[C@]23CCCS[C@H]3C1**

conformer,shape,energy above the lowest (kcal/mol)
1,differs in other angles,0.00
2,differs in other angles,1.93
3,differs in other angles,3.12

**CC(=O)c1cc(C(N)=O)ccn1**

conformer,shape,energy above the lowest (kcal/mol)
1,C1-C2-C4-C5 178°; C5-C6-C7-N8 16°; C6-C7-N8-H17 174°,0.00
2,C1-C2-C4-C5 -178°; C5-C6-C7-N8 -158°; C6-C7-N8-H17 21°,1.50
3,C1-C2-C4-C5 -9°; C5-C6-C7-N8 -162°; C6-C7-N8-H17 173°,6.07
4,C1-C2-C4-C5 13°; C5-C6-C7-N8 22°; C6-C7-N8-H17 173°,6.64

**CSCC(=O)NCC=O**

conformer,shape,energy above the lowest (kcal/mol)
1,C1-S2-C3-C4 67°; S2-C3-C4-O5 -150°; C3-C4-N6-C7 -172°; C4-N6-C7-C8 94°; N6-C7-C8-O9 1°,0.00
2,C1-S2-C3-C4 -61°; S2-C3-C4-O5 105°; C3-C4-N6-C7 174°; C4-N6-C7-C8 -174°; N6-C7-C8-O9 3°,1.48
3,C1-S2-C3-C4 -69°; S2-C3-C4-O5 154°; C3-C4-N6-C7 -180°; C4-N6-C7-C8 68°; N6-C7-C8-O9 -177°,2.14
4,C1-S2-C3-C4 166°; S2-C3-C4-O5 144°; C3-C4-N6-C7 -179°; C4-N6-C7-C8 -179°; N6-C7-C8-O9 0°,2.66
5,C1-S2-C3-C4 74°; S2-C3-C4-O5 85°; C3-C4-N6-C7 180°; C4-N6-C7-C8 177°; N6-C7-C8-O9 0°,3.24

**O=Cc1nnc(S(=O)(=O)[C@@]2(/C=C(/F)Cl)CNc3nsnc32)[nH]1**

conformer,shape,energy above the lowest (kcal/mol)
1,O1-C2-C3-N4 -180°; N5-C6-S7-O8 -39°; C6-S7-C10-C11 172°; S7-C10-C11-C12 -171°,0.00
2,O1-C2-C3-N4 -180°; N5-C6-S7-O8 175°; C6-S7-C10-C11 67°; S7-C10-C11-C12 -173°,0.58
3,O1-C2-C3-N4 -180°; N5-C6-S7-O8 -179°; C6-S7-C10-C11 66°; S7-C10-C11-C12 83°,0.96
4,O1-C2-C3-N4 180°; N5-C6-S7-O8 -30°; C6-S7-C10-C11 175°; S7-C10-C11-C12 -171°,1.28
5,O1-C2-C3-N4 179°; N5-C6-S7-O8 177°; C6-S7-C10-C11 170°; S7-C10-C11-C12 89°,1.82

**COP(OC)OCS**

conformer,shape,energy above the lowest (kcal/mol)
1,C1-O2-P3-O4 -178°; O2-P3-O4-C5 47°; O2-P3-O6-C7 170°; P3-O6-C7-S8 92°; O6-C7-S8-H17 -74°,0.00
2,C1-O2-P3-O4 72°; O2-P3-O4-C5 -172°; O2-P3-O6-C7 -53°; P3-O6-C7-S8 -102°; O6-C7-S8-H17 -73°,0.45
3,C1-O2-P3-O4 -47°; O2-P3-O4-C5 176°; O2-P3-O6-C7 116°; P3-O6-C7-S8 92°; O6-C7-S8-H17 70°,0.66
4,C1-O2-P3-O4 -52°; O2-P3-O4-C5 -88°; O2-P3-O6-C7 -176°; P3-O6-C7-S8 -162°; O6-C7-S8-H17 73°,1.68
5,C1-O2-P3-O4 -54°; O2-P3-O4-C5 -87°; O2-P3-O6-C7 -178°; P3-O6-C7-S8 -167°; O6-C7-S8-H17 -73°,1.90

**C=C(C)/C=C/CC(C)C**

conformer,shape,energy above the lowest (kcal/mol)
1,C1-C2-C4-C5 180°; C4-C5-C6-C7 119°; C5-C6-C7-C8 -62°,0.00
2,C1-C2-C4-C5 180°; C4-C5-C6-C7 114°; C5-C6-C7-C8 62°,0.66
3,C1-C2-C4-C5 179°; C4-C5-C6-C7 -15°; C5-C6-C7-C8 -67°,1.38
4,C1-C2-C4-C5 -38°; C4-C5-C6-C7 117°; C5-C6-C7-C8 173°,2.98
5,C1-C2-C4-C5 38°; C4-C5-C6-C7 121°; C5-C6-C7-C8 174°,2.99